Bond dissociation enthalpy by substituent, calculated (isolated molecules, 298.15 K, machine-learned potential, ±0.02 eV)

substituent	molecule	product	bond dissociation enthalpy (eV)
acetyl	CC(=O)c1ncccc1F	CC(=O)c1n[c]ccc1F + [H]	4.702
chloro	Fc1cccnc1Cl	Fc1cc[c]nc1Cl + [H]	4.742
hydroxymethyl	OCc1ncccc1F	OCc1n[c]ccc1F + [H]	4.752
ethynyl	C#Cc1ncccc1F	C#Cc1n[c]ccc1F + [H]	4.699
methyl	Cc1ncccc1F	Cc1n[c]ccc1F + [H]	4.697

substituent	molecule	product	bond dissociation enthalpy (eV)
tert-butyl	CC(C)(C)c1ccc(O)o1	CC(C)(C)c1c[c]c(O)o1 + [H]	5.260
nitro	O=[N+]([O-])c1ccc(O)o1	O=[N+]([O-])c1c[c]c(O)o1 + [H]	5.304
amino	Nc1ccc(O)o1	Nc1c[c]c(O)o1 + [H]	5.121
acetoxy	CC(=O)Oc1ccc(O)o1	CC(=O)Oc1c[c]c(O)o1 + [H]	5.272
carbamoyl	NC(=O)c1ccc(O)o1	NC(=O)c1c[c]c(O)o1 + [H]	5.258

substituent	molecule	product	bond dissociation enthalpy (eV)
tert-butyl	CC(C)(C)c1cccc(C(=O)CC(F)(F)F)c1	CC(C)(C)c1cccc([C]=O)c1 + [CH2]C(F)(F)F	3.617
nitro	O=C(CC(F)(F)F)c1cccc([N+](=O)[O-])c1	O=[C]c1cccc([N+](=O)[O-])c1 + [CH2]C(F)(F)F	3.633
mercapto	O=C(CC(F)(F)F)c1cccc(S)c1	O=[C]c1cccc(S)c1 + [CH2]C(F)(F)F	3.616
methoxycarbonyl	COC(=O)c1cccc(C(=O)CC(F)(F)F)c1	COC(=O)c1cccc([C]=O)c1 + [CH2]C(F)(F)F	3.631
formyl	O=Cc1cccc(C(=O)CC(F)(F)F)c1	O=[C]c1cccc(C=O)c1 + [CH2]C(F)(F)F	3.628